Deprotonation enthalpies, calculated (isolated molecules, 298.15 K, from a machine-learned potential, ±0.5 kcal/mol)

C#CCC1OCOO1:

ion formed      atom  deprotonation enthalpy (kcal/mol)
[C-]#CCC1OCOO1  C     375.6

CC(=O)C1OCOO1:

ion formed          atom  deprotonation enthalpy (kcal/mol)
[CH2-]C(=O)C1OCOO1  C     356.4

CC(=O)NC1OCOO1:

ion formed           atom  deprotonation enthalpy (kcal/mol)
CC(=O)[N-]C1OCOO1    N     347.9
[CH2-]C(=O)NC1OCOO1  C     366.7